Proton affinities of C=CCOC(=O)c1cccc(C=O)c1 (computed, isolated molecules, 298.15 K, ±0.6 kcal/mol):

ion formed	atom	proton affinity (kcal/mol)
C=CCOC(=[OH+])c1cccc(C=O)c1	O	201.3
C=CCOC(=O)c1cccc(C=[OH+])c1	O	199.0
C=CC[OH+]C(=O)c1cccc(C=O)c1	O	181.7